Bond lengths and angles, calculated (gas phase, atoms numbered as in the SMILES, hydrogens last):

**CN(C)[C@@H]1CC[C@@H](O)CC1**

bond	length (Å)
C1-N2	1.453
N2-C3	1.453
N2-C4	1.468
C4-C5	1.530
C5-C6	1.525
C6-C7	1.525
C7-O8	1.430
C7-C9	1.519
C9-C10	1.525
C10-C4	1.530
C1-H11	1.102
C1-H12	1.087
C1-H13	1.088
C3-H14	1.088
C3-H15	1.087
C3-H16	1.102
C4-H17	1.105
C5-H18	1.091
C5-H19	1.089
C6-H20	1.094
C6-H21	1.092
C7-H22	1.095
O8-H23	0.959
C9-H24	1.091
C9-H25	1.090
C10-H26	1.091
C10-H27	1.089

angle	value (degrees)
C1-N2-C3	109.1
C1-N2-C4	111.4
C3-N2-C4	111.6
N2-C4-C5	111.4
N2-C4-C10	111.7
C5-C4-C10	107.3
C4-C5-C6	111.1
C5-C6-C7	111.4
C6-C7-O8	111.1
C6-C7-C9	111.3
O8-C7-C9	106.5
C7-C9-C10	111.4
C9-C10-C4	111.3

**CN(C)[C@@H]1CC[C@@H](c2ccco2)CC1**

bond	length (Å)
C1-N2	1.455
N2-C3	1.456
N2-C4	1.467
C4-C5	1.528
C5-C6	1.524
C6-C7	1.528
C7-C8	1.486
C8:C9	1.358
C9:C10	1.434
C10:C11	1.353
C11:O12	1.362
C7-C13	1.529
C13-C14	1.524
C14-C4	1.528
O12:C8	1.366
C1-H15	1.088
C1-H16	1.102
C1-H17	1.086
C3-H18	1.102
C3-H19	1.086
C3-H20	1.088
C4-H21	1.108
C5-H22	1.094
C5-H23	1.089
C6-H24	1.093
C6-H25	1.091
C7-H26	1.094
C9-H27	1.076
C10-H28	1.075
C11-H29	1.074
C13-H30	1.093
C13-H31	1.091
C14-H32	1.089
C14-H33	1.094

angle	value (degrees)
C1-N2-C3	108.4
C1-N2-C4	111.8
C3-N2-C4	111.6
N2-C4-C5	111.1
N2-C4-C14	110.9
C5-C4-C14	109.2
C4-C5-C6	112.3
C5-C6-C7	111.7
C6-C7-C8	112.0
C6-C7-C13	109.1
C8-C7-C13	111.9
C7-C8-C9	133.6
C7-C8-O12	116.6
C9-C8-O12	109.8

**CN(C)C1CCCCC1**

bond	length (Å)
C1-N2	1.452
N2-C3	1.450
N2-C4	1.466
C4-C5	1.525
C5-C6	1.526
C6-C7	1.525
C7-C8	1.524
C8-C9	1.527
C9-C4	1.532
C1-H10	1.089
C1-H11	1.088
C1-H12	1.100
C3-H13	1.090
C3-H14	1.100
C3-H15	1.089
C4-H16	1.096
C5-H17	1.094
C5-H18	1.090
C6-H19	1.091
C6-H20	1.094
C7-H21	1.094
C7-H22	1.091
C8-H23	1.091
C8-H24	1.094
C9-H25	1.092
C9-H26	1.094

angle	value (degrees)
C1-N2-C3	110.1
C1-N2-C4	114.3
C3-N2-C4	112.2
N2-C4-C5	111.2
N2-C4-C9	115.5
C5-C4-C9	110.0
C4-C5-C6	111.1
C5-C6-C7	111.1
C6-C7-C8	110.8
C7-C8-C9	110.9
C8-C9-C4	110.9

**COC(=O)[C@@H]1CC[C@H](C#N)CC1**

bond	length (Å)
C1-O2	1.432
O2-C3	1.345
C3=O4	1.204
C3-C5	1.509
C5-C6	1.534
C6-C7	1.523
C7-C8	1.534
C8-C9	1.468
C9#N10	1.157
C8-C11	1.535
C11-C12	1.524
C12-C5	1.523
C1-H13	1.084
C1-H14	1.087
C1-H15	1.087
C5-H16	1.095
C6-H17	1.089
C6-H18	1.094
C7-H19	1.093
C7-H20	1.090
C8-H21	1.091
C11-H22	1.089
C11-H23	1.093
C12-H24	1.092
C12-H25	1.089

angle	value (degrees)
C1-O2-C3	114.4
O2-C3-O4	123.3
O2-C3-C5	111.1
O4-C3-C5	125.7
C3-C5-C6	110.3
C3-C5-C12	111.2
C6-C5-C12	110.9
C5-C6-C7	110.6
C6-C7-C8	111.7
C7-C8-C9	110.1
C7-C8-C11	110.6
C9-C8-C11	110.4
C8-C9-N10	178.9
C8-C11-C12	111.7